Conformers, computed (isolated molecules, atoms numbered as in the SMILES, hydrogens last, from a machine-learned potential, ±0.1 kcal/mol):

**O=C1CCC[C@@H]1[SiH3]**

conformer,shape,ΔE (kcal/mol)
1,differs in other angles,0.00
2,differs in other angles,0.20

**O=C1CCC[C@@H]1c1ccc(C(F)(F)F)cc1**

conformer,shape,ΔE (kcal/mol)
1,C5-C6-C7-C8 0°; C9-C10-C11-F12 93°,0.00
2,C5-C6-C7-C8 -7°; C9-C10-C11-F12 -154°,0.51

**O=C1CCC[C@@H]1c1ccccc1**

conformer,shape,ΔE (kcal/mol)
1,C5-C6-C7-C8 179°,0.00
2,C5-C6-C7-C8 71°,0.85